## Computed conformers of CC(=O)Nc1ccc([Si](C)(C)C)cc1 (gas phase, atoms numbered as in the SMILES, hydrogens last, ±0.4 kJ/mol)

conformer	shape	ΔE (kJ/mol)
1	C1-C2-N4-C5 -177°; C2-N4-C5-C6 178°; C7-C8-Si9-C10 119°	0.00
2	C1-C2-N4-C5 0°; C2-N4-C5-C6 180°; C7-C8-Si9-C10 0°	14.49